# Conformers (calculated, gas phase, atoms numbered as in the SMILES, hydrogens last, ±0.004 eV)

## CC[C@@H]1C[C@@H]2C[C@@H](O)C[C@@H]2N[C@@H]1SC

conformer: shape | energy above the lowest (eV)
1: C1-C2-C3-C4 -180°; C6-C7-O8-H27 175°; N11-C12-S13-C14 53°; C2 on C3 equatorial; C6 on C5 equatorial; C9 on C10 axial; S13 on C12 axial | 0.000
2: C1-C2-C3-C4 -133°; C6-C7-O8-H27 -65°; N11-C12-S13-C14 164°; C2 on C3 axial; C6 on C5 axial; C9 on C10 equatorial; S13 on C12 equatorial | 0.065
3: C1-C2-C3-C4 -68°; C6-C7-O8-H27 -62°; N11-C12-S13-C14 -58° | 0.074
4: C1-C2-C3-C4 -172°; C6-C7-O8-H27 174°; N11-C12-S13-C14 62° | 0.083
5: C1-C2-C3-C4 -169°; C6-C7-O8-H27 -172°; N11-C12-S13-C14 -57° | 0.099

## C=C/C=C(\[SiH3])C(=O)Cc1ccccc1

1: C1-C2-C3-C4 178°; C3-C4-C6-O7 177°; C4-C6-C8-C9 75°; C6-C8-C9-C10 50° | 0.000
2: C1-C2-C3-C4 179°; C3-C4-C6-O7 175°; C4-C6-C8-C9 78°; C6-C8-C9-C10 -130° | 0.000
3: C1-C2-C3-C4 178°; C3-C4-C6-O7 175°; C4-C6-C8-C9 76°; C6-C8-C9-C10 -135° | 0.001
4: C1-C2-C3-C4 -178°; C3-C4-C6-O7 19°; C4-C6-C8-C9 50°; C6-C8-C9-C10 43° | 0.084
5: C1-C2-C3-C4 -178°; C3-C4-C6-O7 26°; C4-C6-C8-C9 78°; C6-C8-C9-C10 52° | 0.118

## C#CCC[C@@H](C)C(=O)OC

1: C2-C3-C4-C5 -61°; C3-C4-C5-C6 175°; C4-C5-C7-O8 -26°; C5-C7-O9-C10 177° | 0.000
2: C2-C3-C4-C5 -176°; C3-C4-C5-C6 176°; C4-C5-C7-O8 -32°; C5-C7-O9-C10 176° | 0.033
3: C2-C3-C4-C5 -175°; C3-C4-C5-C6 180°; C4-C5-C7-O8 -63°; C5-C7-O9-C10 -179° | 0.041
4: C2-C3-C4-C5 56°; C3-C4-C5-C6 60°; C4-C5-C7-O8 -23°; C5-C7-O9-C10 178° | 0.043
5: C2-C3-C4-C5 -64°; C3-C4-C5-C6 178°; C4-C5-C7-O8 136°; C5-C7-O9-C10 -177° | 0.056

## CC(=O)c1cccc(S)c1

1: C1-C2-C4-C5 0°; C7-C8-S9-H17 -180° | 0.000
2: C1-C2-C4-C5 -1°; C7-C8-S9-H17 3° | 0.014
3: C1-C2-C4-C5 -179°; C7-C8-S9-H17 7° | 0.016

## COC(CN)(CC1CC1)OC

1: C1-O2-C3-C4 -179°; O2-C3-C4-N5 -46°; C3-C4-N5-H17 172°; O2-C3-C6-C7 -51°; C3-C6-C7-C8 -99° | 0.000
2: C1-O2-C3-C4 -52°; O2-C3-C4-N5 -41°; C3-C4-N5-H17 -68°; O2-C3-C6-C7 66°; C3-C6-C7-C8 166° | 0.003
3: C1-O2-C3-C4 -177°; O2-C3-C4-N5 -161°; C3-C4-N5-H17 61°; O2-C3-C6-C7 -163°; C3-C6-C7-C8 -77° | 0.019
4: C1-O2-C3-C4 -59°; O2-C3-C4-N5 -50°; C3-C4-N5-H17 41°; O2-C3-C6-C7 -29°; C3-C6-C7-C8 159° | 0.042
5: C1-O2-C3-C4 176°; O2-C3-C4-N5 -170°; C3-C4-N5-H17 -76°; O2-C3-C6-C7 76°; C3-C6-C7-C8 -108° | 0.044

## N[C@@H]1C[C@H]1/C=C/Br

1: H8-N1-C2-C3 157°; C3-C4-C5-C6 -19° | 0.000
2: H8-N1-C2-C3 157°; C3-C4-C5-C6 97° | 0.023
3: H8-N1-C2-C3 26°; C3-C4-C5-C6 -11° | 0.075
4: H8-N1-C2-C3 -74°; C3-C4-C5-C6 -22° | 0.095
5: H8-N1-C2-C3 146°; C3-C4-C5-C6 97° | 0.111